**Deprotonation enthalpies of C1CCC2OCC2NC1 (computed, gas phase, 298.15 K, machine-learned potential, ±2 kJ/mol)**

ion formed,atom,deprotonation enthalpy (kJ/mol)
C1CCC2OCC2[N-]C1,N,1594